## Enthalpies of isomers (calculated, isolated molecules, 298.15 K)

### C13H16N2O3 (±1.2 kJ/mol)

isomer,ΔH relative to the lowest isomer listed (kJ/mol)
CO/C(CC1CC1)=N/Cc1ccc([N+](=O)[O-])cc1,0.0
CO/C(CC1CC1)=N\Cc1ccc([N+](=O)[O-])cc1,16.6

### C15H24N6O2S (±4 kJ/mol)

isomer,ΔH relative to the lowest isomer listed (kJ/mol)
CNC(=O)n1cnc(/N=C/[C@@H]2CS[C@@H]3CN(CO)CCCC[C@@H]23)n1,0.0
O=S(=O)(NCCc1cncnc1/N=N/C1CCCC1)[C@@H]1CCNC1,119.1

### C5H8O3 (±0.8 kJ/mol)

isomer,ΔH relative to the lowest isomer listed (kJ/mol)
C1C[C@@H]2OCO[C@@H]2O1,0.0
C1C[C@@H]2OCO[C@H]2O1,110.5

### C11H21N (±0.9 kJ/mol)

isomer,ΔH relative to the lowest isomer listed (kJ/mol)
CN(C)[C@@H]1CCCC[C@H]1C1CC1,0.0
CN(C)[C@@H]1CCCC[C@@H]1C1CC1,16.8